# Conformers, calculated (gas phase, atoms numbered as in the SMILES, hydrogens last, ±0.4 kJ/mol)

## c1nnc(/N=N/[C@]23CCNC[C@@H]2[C@H]2CCCC[C@H]2N3)o1

conformer	shape	ΔE (kJ/mol)
1	N3-C4-N5-N6 180°; N5-N6-C7-C8 -116°	0.0
2	N3-C4-N5-N6 34°; N5-N6-C7-C8 -114°	6.2
3	N3-C4-N5-N6 179°; N5-N6-C7-C8 -99°	14.7
4	N3-C4-N5-N6 179°; N5-N6-C7-C8 -100°	15.4
5	N3-C4-N5-N6 178°; N5-N6-C7-C8 -42°	20.4

## Fc1ccc(C[P@H]Cc2ccccc2)cc1

conformer	shape	ΔE (kJ/mol)
1	C4-C5-C6-P7 125°; C5-C6-P7-C8 -74°; C6-P7-C8-C9 -47°; P7-C8-C9-C10 -69°	0.0
2	C4-C5-C6-P7 -110°; C5-C6-P7-C8 48°; C6-P7-C8-C9 73°; P7-C8-C9-C10 54°	0.5
3	C4-C5-C6-P7 -102°; C5-C6-P7-C8 163°; C6-P7-C8-C9 -50°; P7-C8-C9-C10 102°	2.6
4	C4-C5-C6-P7 78°; C5-C6-P7-C8 167°; C6-P7-C8-C9 -50°; P7-C8-C9-C10 -81°	2.8
5	C4-C5-C6-P7 -91°; C5-C6-P7-C8 169°; C6-P7-C8-C9 74°; P7-C8-C9-C10 -104°	5.4

## C=C[C@H](N/C=C/c1ccc(F)cc1)SC

conformer	shape	ΔE (kJ/mol)
1	C1-C2-C3-N4 4°; C2-C3-N4-C5 77°; C3-N4-C5-C6 2°; C5-C6-C7-C8 -24°; C2-C3-S14-C15 -165°	0.0
2	C1-C2-C3-N4 -4°; C2-C3-N4-C5 167°; C3-N4-C5-C6 -8°; C5-C6-C7-C8 -159°; C2-C3-S14-C15 67°	1.0
3	C1-C2-C3-N4 19°; C2-C3-N4-C5 174°; C3-N4-C5-C6 -146°; C5-C6-C7-C8 18°; C2-C3-S14-C15 66°	1.7
4	C1-C2-C3-N4 2°; C2-C3-N4-C5 76°; C3-N4-C5-C6 -150°; C5-C6-C7-C8 20°; C2-C3-S14-C15 -168°	2.8

## C=C[C@H](N/C=C\c1ccc(F)cc1)SC

conformer	shape	ΔE (kJ/mol)
1	C1-C2-C3-N4 17°; C2-C3-N4-C5 172°; C3-N4-C5-C6 -154°; C5-C6-C7-C8 -34°; C2-C3-S14-C15 65°	0.0
2	C1-C2-C3-N4 19°; C2-C3-N4-C5 175°; C3-N4-C5-C6 -151°; C5-C6-C7-C8 -135°; C2-C3-S14-C15 65°	4.5
3	C1-C2-C3-N4 -119°; C2-C3-N4-C5 68°; C3-N4-C5-C6 -155°; C5-C6-C7-C8 -33°; C2-C3-S14-C15 -173°	4.5
4	C1-C2-C3-N4 -131°; C2-C3-N4-C5 164°; C3-N4-C5-C6 -153°; C5-C6-C7-C8 -36°; C2-C3-S14-C15 -75°	4.8
5	C1-C2-C3-N4 16°; C2-C3-N4-C5 71°; C3-N4-C5-C6 149°; C5-C6-C7-C8 -46°; C2-C3-S14-C15 61°	6.3

## NCc1ccc2ccc(Br)cc2n1

conformer	shape	ΔE (kJ/mol)
1	H14-N1-C2-C3 -56°; N1-C2-C3-C4 180°	0.0
2	H14-N1-C2-C3 73°; N1-C2-C3-C4 40°	1.1
3	H14-N1-C2-C3 69°; N1-C2-C3-C4 -61°	11.6